Conformers, computed (gas phase, atoms numbered as in the SMILES, hydrogens last, ±0.4 kJ/mol)

C[S@@](=O)/C=C/C=C/C=C\C#N

conformer: shape | ΔE (kJ/mol)
1: C1-S2-C4-C5 -119°; C4-C5-C6-C7 -179°; C6-C7-C8-C9 -180° | 0.0
2: C1-S2-C4-C5 119°; C4-C5-C6-C7 178°; C6-C7-C8-C9 180° | 6.6
3: C1-S2-C4-C5 -119°; C4-C5-C6-C7 -22°; C6-C7-C8-C9 -179° | 9.2
4: C1-S2-C4-C5 -119°; C4-C5-C6-C7 17°; C6-C7-C8-C9 179° | 9.3
5: C1-S2-C4-C5 -118°; C4-C5-C6-C7 -179°; C6-C7-C8-C9 -12° | 10.5

C[S@@](=O)/C=C/C=C\C=C\C#N

1: C1-S2-C4-C5 -118°; C4-C5-C6-C7 -179°; C6-C7-C8-C9 -180° | 0.0
2: C1-S2-C4-C5 120°; C4-C5-C6-C7 178°; C6-C7-C8-C9 -179° | 8.7
3: C1-S2-C4-C5 -119°; C4-C5-C6-C7 -41°; C6-C7-C8-C9 173° | 11.1
4: C1-S2-C4-C5 -118°; C4-C5-C6-C7 42°; C6-C7-C8-C9 -173° | 11.7
5: C1-S2-C4-C5 -117°; C4-C5-C6-C7 174°; C6-C7-C8-C9 -37° | 14.7